## Heats of reaction (computed, gas phase, 298.15 K, from a machine-learned potential, ±1 kcal/mol)

{"reaction": "CCc1cccc(NC(=O)Cc2ccccc2)c1 + methane, C → ethane, CC + Cc1cccc(NC(=O)Cc2ccccc2)c1", "type": "exchange of groups with methane", "delta_h_kcal_per_mol": 2.7, "gibbs_energy_of_reaction_kcal_per_mol": 1.2}
{"reaction": "CCc1cccc(NC(=O)Cc2ccccc2)c1 + chlorine, ClCl → CCc1cccc(NC(=O)C(Cl)c2ccccc2)c1 + hydrogen chloride, Cl", "type": "chlorination of a saturated carbon", "delta_h_kcal_per_mol": -26.5, "gibbs_energy_of_reaction_kcal_per_mol": -25.5}
{"reaction": "CCc1cccc(NC(=O)Cc2ccccc2)c1 + chlorine, ClCl → CCc1cccc(NC(=O)Cc2cccc(Cl)c2)c1 + hydrogen chloride, Cl", "type": "chlorination of the aromatic ring", "delta_h_kcal_per_mol": -29.0, "gibbs_energy_of_reaction_kcal_per_mol": -28.0}
{"reaction": "CCc1cccc(NC(=O)Cc2ccccc2)c1 + chlorine, ClCl → O=C(Cc1ccccc1)Nc1cccc(CCCl)c1 + hydrogen chloride, Cl", "type": "chlorination of a saturated carbon", "delta_h_kcal_per_mol": -28.8, "gibbs_energy_of_reaction_kcal_per_mol": -28.1}